**Vibrations, calculated (gas phase, harmonic)**

NNC[C@]1(S(N)(=O)=O)[C@@H](F)[C@@]1(Cl)C(F)(F)F, C5H8ClF4N3O2S:

Vibrational wavenumbers, cm⁻¹: 51, 63, 78, 91, 122, 137, 149, 175, 198, 222, 228, 250, 257, 269, 296, 309, 327, 349, 366, 402, 476, 479, 503, 526, 559, 587, 604, 630, 687, 716, 766, 862, 905, 911, 921, 952, 1004, 1048, 1065, 1098, 1112, 1146, 1168, 1187, 1206, 1214, 1241, 1264, 1300, 1332, 1367, 1382, 1425, 1436, 1508, 1524, 1599, 1676, 3011, 3146, 3197, 3463, 3514, 3558, 3584, 3675
Zero-point energy: 4.394 eV
Entropy at 298.15 K (vibrations below 60 cm^-1 counted as 60): 536.2 J/(mol K)
Rotational constants (GHz): 0.578, 0.405, 0.310

NNC[C@H]1CCCC[C@H]1[C@](N)(O)c1nccc2nscc12, C14H21N5OS:

Vibrational wavenumbers, cm⁻¹: 22, 46, 58, 83, 103, 133, 154, 158, 187, 196, 215, 234, 244, 269, 276, 289, 315, 319, 328, 370, 389, 416, 454, 474, 480, 489, 506, 541, 558, 586, 605, 622, 671, 709, 749, 775, 776, 788, 830, 834, 838, 852, 858, 867, 878, 884, 908, 919, 923, 945, 952, 981, 992, 1011, 1023, 1031, 1066, 1072, 1076, 1105, 1112, 1118, 1148, 1157, 1170, 1182, 1198, 1222, 1230, 1252, 1258, 1276, 1291, 1315, 1320, 1341, 1347, 1355, 1362, 1368, 1371, 1386, 1388, 1392, 1404, 1423, 1445, 1487, 1493, 1496, 1500, 1512, 1513, 1517, 1536, 1562, 1630, 1638, 1688, 2960, 2997, 3018, 3019, 3024, 3027, 3040, 3069, 3074, 3079, 3084, 3091, 3189, 3222, 3287, 3434, 3461, 3498, 3511, 3558, 3592
Zero-point energy: 9.675 eV
Entropy at 298.15 K (vibrations below 60 cm^-1 counted as 60): 581.2 J/(mol K)
Rotational constants (GHz): 0.463, 0.188, 0.172

NNC[C@H]1CCCC[C@@H]1[C@](N)(O)c1nccc2nscc12, C14H21N5OS:

Vibrational wavenumbers, cm⁻¹: 35, 52, 59, 76, 107, 146, 158, 170, 186, 193, 211, 229, 265, 270, 291, 315, 322, 348, 357, 375, 389, 413, 440, 448, 481, 487, 512, 540, 553, 561, 563, 612, 668, 708, 762, 769, 786, 828, 839, 842, 855, 865, 879, 882, 896, 905, 917, 959, 966, 975, 982, 991, 1006, 1014, 1036, 1054, 1064, 1075, 1081, 1091, 1114, 1132, 1152, 1156, 1182, 1202, 1220, 1232, 1242, 1253, 1275, 1298, 1303, 1313, 1318, 1338, 1346, 1352, 1364, 1376, 1381, 1394, 1395, 1401, 1409, 1440, 1451, 1478, 1484, 1491, 1495, 1507, 1516, 1521, 1546, 1562, 1634, 1651, 1679, 2999, 3003, 3006, 3014, 3020, 3024, 3046, 3061, 3072, 3074, 3080, 3095, 3154, 3189, 3222, 3267, 3396, 3477, 3506, 3527, 3549
Zero-point energy: 9.686 eV
Entropy at 298.15 K (vibrations below 60 cm^-1 counted as 60): 577.3 J/(mol K)
Rotational constants (GHz): 0.449, 0.193, 0.187

NNC[C@H]1CCCC[C@@H]1[C@@](N)(O)c1nccc2nscc12, C14H21N5OS:

Vibrational wavenumbers, cm⁻¹: 23, 47, 61, 83, 92, 131, 151, 168, 178, 210, 214, 231, 267, 281, 290, 320, 331, 343, 344, 361, 386, 407, 432, 451, 474, 482, 495, 533, 552, 563, 576, 616, 625, 659, 710, 738, 784, 799, 832, 838, 843, 855, 859, 873, 884, 904, 912, 919, 926, 942, 975, 982, 991, 1012, 1021, 1050, 1072, 1079, 1085, 1097, 1114, 1125, 1143, 1156, 1172, 1186, 1196, 1232, 1240, 1261, 1268, 1280, 1284, 1307, 1320, 1329, 1335, 1349, 1356, 1372, 1378, 1385, 1392, 1393, 1395, 1406, 1448, 1453, 1492, 1493, 1502, 1512, 1522, 1523, 1539, 1556, 1634, 1666, 1677, 2987, 2997, 3003, 3015, 3020, 3030, 3030, 3044, 3072, 3074, 3082, 3102, 3195, 3224, 3274, 3407, 3480, 3533, 3555, 3560, 3639
Zero-point energy: 9.676 eV
Entropy at 298.15 K (vibrations below 60 cm^-1 counted as 60): 580.1 J/(mol K)
Rotational constants (GHz): 0.455, 0.210, 0.178

NNC[C@H]1CCSC[C@@H](C(=O)N[C@@H]2CC[C@@H](NC(F)(F)F)C2)C1, C14H25F3N4OS:

Vibrational wavenumbers, cm⁻¹: 5, 12, 16, 29, 40, 50, 60, 90, 106, 108, 127, 138, 148, 176, 179, 184, 229, 247, 254, 289, 296, 316, 334, 348, 385, 400, 405, 412, 430, 436, 456, 486, 512, 560, 578, 579, 615, 636, 681, 687, 718, 746, 755, 790, 810, 820, 827, 841, 870, 876, 895, 906, 920, 943, 954, 965, 976, 997, 1014, 1037, 1046, 1062, 1078, 1089, 1108, 1120, 1132, 1135, 1140, 1156, 1157, 1164, 1183, 1193, 1201, 1223, 1229, 1230, 1235, 1261, 1274, 1283, 1293, 1301, 1312, 1321, 1323, 1328, 1341, 1344, 1355, 1356, 1360, 1367, 1371, 1388, 1403, 1407, 1413, 1419, 1464, 1470, 1485, 1487, 1497, 1499, 1508, 1508, 1514, 1517, 1545, 1683, 1736, 2925, 3008, 3020, 3022, 3024, 3028, 3032, 3037, 3044, 3048, 3054, 3068, 3074, 3081, 3092, 3103, 3107, 3112, 3121, 3130, 3418, 3512, 3559, 3564, 3641
Zero-point energy: 11.068 eV
Entropy at 298.15 K (vibrations below 60 cm^-1 counted as 60): 687.5 J/(mol K)
Rotational constants (GHz): 0.440, 0.069, 0.062

NNCN(CCl)C1CCC1, C6H14ClN3:

Vibrational wavenumbers, cm⁻¹: 61, 82, 93, 126, 169, 186, 221, 281, 339, 356, 378, 435, 488, 540, 583, 670, 748, 794, 806, 908, 923, 935, 944, 959, 970, 996, 1029, 1081, 1126, 1141, 1162, 1199, 1216, 1249, 1252, 1258, 1264, 1277, 1293, 1300, 1328, 1347, 1387, 1406, 1418, 1467, 1482, 1492, 1503, 1519, 1532, 1676, 3038, 3057, 3059, 3065, 3078, 3115, 3124, 3133, 3134, 3144, 3198, 3451, 3492, 3571
Zero-point energy: 5.768 eV
Entropy at 298.15 K (vibrations below 60 cm^-1 counted as 60): 431.8 J/(mol K)
Rotational constants (GHz): 1.453, 0.848, 0.661